Calculated conformers (gas phase, atoms numbered as in the SMILES, hydrogens last, ±0.1 kcal/mol):

CC(=O)/C=C/c1ccco1:

{"conformer": "1", "shape": "C1-C2-C4-C5 -180°; C4-C5-C6-C7 -180°", "relative_energy_kcal_per_mol": 0.00}
{"conformer": "2", "shape": "C1-C2-C4-C5 0°; C4-C5-C6-C7 -180°", "relative_energy_kcal_per_mol": 0.25}
{"conformer": "3", "shape": "C1-C2-C4-C5 0°; C4-C5-C6-C7 1°", "relative_energy_kcal_per_mol": 1.20}
{"conformer": "4", "shape": "C1-C2-C4-C5 179°; C4-C5-C6-C7 0°", "relative_energy_kcal_per_mol": 1.64}

CC(=O)/C=C\c1ccco1:

{"conformer": "1", "shape": "C1-C2-C4-C5 -178°; C4-C5-C6-C7 0°", "relative_energy_kcal_per_mol": 0.00}
{"conformer": "2", "shape": "C1-C2-C4-C5 45°; C4-C5-C6-C7 -166°", "relative_energy_kcal_per_mol": 3.29}
{"conformer": "3", "shape": "C1-C2-C4-C5 62°; C4-C5-C6-C7 24°", "relative_energy_kcal_per_mol": 3.49}

CC(=O)/C=C/c1cccs1:

{"conformer": "1", "shape": "C1-C2-C4-C5 -179°; C4-C5-C6-C7 180°", "relative_energy_kcal_per_mol": 0.00}
{"conformer": "2", "shape": "C1-C2-C4-C5 0°; C4-C5-C6-C7 180°", "relative_energy_kcal_per_mol": 0.05}
{"conformer": "3", "shape": "C1-C2-C4-C5 0°; C4-C5-C6-C7 0°", "relative_energy_kcal_per_mol": 0.99}
{"conformer": "4", "shape": "C1-C2-C4-C5 178°; C4-C5-C6-C7 -5°", "relative_energy_kcal_per_mol": 1.27}

CC(=O)/C=C\c1cccs1:

{"conformer": "1", "shape": "C1-C2-C4-C5 180°; C4-C5-C6-C7 0°", "relative_energy_kcal_per_mol": 0.00}
{"conformer": "2", "shape": "C1-C2-C4-C5 60°; C4-C5-C6-C7 32°", "relative_energy_kcal_per_mol": 2.00}
{"conformer": "3", "shape": "C1-C2-C4-C5 47°; C4-C5-C6-C7 36°", "relative_energy_kcal_per_mol": 2.13}
{"conformer": "4", "shape": "C1-C2-C4-C5 -20°; C4-C5-C6-C7 110°", "relative_energy_kcal_per_mol": 3.26}

CC(=O)C/C=C/C1CC1:

{"conformer": "1", "shape": "C1-C2-C4-C5 -85°; C2-C4-C5-C6 113°; C5-C6-C7-C8 92°", "relative_energy_kcal_per_mol": 0.00}
{"conformer": "2", "shape": "C1-C2-C4-C5 -167°; C2-C4-C5-C6 126°; C5-C6-C7-C8 23°", "relative_energy_kcal_per_mol": 0.05}
{"conformer": "3", "shape": "C1-C2-C4-C5 165°; C2-C4-C5-C6 -130°; C5-C6-C7-C8 91°", "relative_energy_kcal_per_mol": 0.29}
{"conformer": "4", "shape": "C1-C2-C4-C5 49°; C2-C4-C5-C6 109°; C5-C6-C7-C8 21°", "relative_energy_kcal_per_mol": 0.54}
{"conformer": "5", "shape": "C1-C2-C4-C5 81°; C2-C4-C5-C6 -115°; C5-C6-C7-C8 -37°", "relative_energy_kcal_per_mol": 0.68}

CC(=O)C/C=C\C1CC1:

{"conformer": "1", "shape": "C1-C2-C4-C5 80°; C2-C4-C5-C6 -100°; C5-C6-C7-C8 -152°", "relative_energy_kcal_per_mol": 0.00}
{"conformer": "2", "shape": "C1-C2-C4-C5 69°; C2-C4-C5-C6 76°; C5-C6-C7-C8 -148°", "relative_energy_kcal_per_mol": 0.12}
{"conformer": "3", "shape": "C1-C2-C4-C5 -79°; C2-C4-C5-C6 108°; C5-C6-C7-C8 61°", "relative_energy_kcal_per_mol": 1.91}
{"conformer": "4", "shape": "C1-C2-C4-C5 168°; C2-C4-C5-C6 -138°; C5-C6-C7-C8 -50°", "relative_energy_kcal_per_mol": 2.29}
{"conformer": "5", "shape": "C1-C2-C4-C5 -177°; C2-C4-C5-C6 125°; C5-C6-C7-C8 144°", "relative_energy_kcal_per_mol": 2.61}